Enthalpies of isomers, computed (gas phase, 298.15 K)

**C12H16 (±0.2 kcal/mol)**

{"isomer": "C#CC/C=C/C=C\\C=C/C(C)C", "enthalpy_above_the_lowest_of_these_kcal_per_mol": 2.7}
{"isomer": "C#CC/C=C/C=C\\C=C\\C(C)C", "enthalpy_above_the_lowest_of_these_kcal_per_mol": 1.2}
{"isomer": "C#CC/C=C/C=C/C=C\\C(C)C", "enthalpy_above_the_lowest_of_these_kcal_per_mol": 1.2}
{"isomer": "C#CC/C=C/C=C/C=C/C(C)C", "enthalpy_above_the_lowest_of_these_kcal_per_mol": 0.0}

**C13H14O2 (±0.7 kcal/mol)**

{"isomer": "COC(=O)/C=C(/c1ccccc1)C1CC1", "enthalpy_above_the_lowest_of_these_kcal_per_mol": 18.7}
{"isomer": "CC(=O)c1cc(C(C)=O)cc(C2CC2)c1", "enthalpy_above_the_lowest_of_these_kcal_per_mol": 6.4}
{"isomer": "CC(=O)CC(=O)/C=C/c1ccc(C)cc1", "enthalpy_above_the_lowest_of_these_kcal_per_mol": 0.0}

**C3H6O2S (±0.16 kcal/mol)**

{"isomer": "O/C=C/[C@@H](O)S", "enthalpy_above_the_lowest_of_these_kcal_per_mol": 3.1}
{"isomer": "O/C=C\\[C@@H](O)S", "enthalpy_above_the_lowest_of_these_kcal_per_mol": 0.0}

**C11H11FO (±0.2 kcal/mol)**

{"isomer": "C=C(F)/C=C\\c1ccc(OC)cc1", "enthalpy_above_the_lowest_of_these_kcal_per_mol": 5.4}
{"isomer": "C=C(F)/C=C/c1ccc(OC)cc1", "enthalpy_above_the_lowest_of_these_kcal_per_mol": 0.0}